## Reaction enthalpies from bond strengths, calculated (gas phase, 298.15 K, bond dissociation enthalpies in kJ/mol, ±2 kJ/mol)

NC(=O)C1OC1c1ccc([N+](=O)[O-])cc1 + chlorine, ClCl -> O=[N+]([O-])c1ccc(Cl)cc1 + NC(=O)C1OC1Cl
Broken: C-C in NC(=O)C1OC1c1ccc([N+](=O)[O-])cc1 464, Cl-Cl in chlorine, ClCl 242
Formed: C-Cl in O=[N+]([O-])c1ccc(Cl)cc1 404, C-Cl in NC(=O)C1OC1Cl 372
ΔH = 706 - 776 = -70 kJ/mol

O=CC1OC1OC(F)(F)F + ammonia, N -> NC1OC1OC(F)(F)F + formaldehyde, C=O
Broken: C-C in O=CC1OC1OC(F)(F)F 363, N-H in ammonia, N 449
Formed: C-N in NC1OC1OC(F)(F)F 413, C-H in formaldehyde, C=O 368
ΔH = 812 - 781 = 31 kJ/mol